# Conformers (calculated, isolated molecules, atoms numbered as in the SMILES, hydrogens last, ±0.1 kcal/mol)

## CN1[C@H](B(O)O)OC[C@H](O)[C@@]1(Cl)N(Cc1ncco1)[Si](C)(C)C

conformer: shape, energy above the lowest (kcal/mol)
1: N2-C3-B4-O5 47°; C3-B4-O5-H28 -17°; C3-B4-O6-H29 -174°; C8-C9-O10-H33 -70°; C9-C11-N13-C14 5°; C1 on N2 axial; B4 on C3 axial; O10 on C9 equatorial; Cl12 on C11 axial; N13 on C11 equatorial, 0.00
2: N2-C3-B4-O5 45°; C3-B4-O5-H28 -17°; C3-B4-O6-H29 4°; C8-C9-O10-H33 71°; C9-C11-N13-C14 -20°; C1 on N2 axial; B4 on C3 axial; O10 on C9 equatorial; Cl12 on C11 axial; N13 on C11 equatorial, 5.07

## CN1[C@H](B(O)O)OC[C@@H](O)[C@@]1(Cl)N(Cc1ncco1)[Si](C)(C)C

1: N2-C3-B4-O5 48°; C3-B4-O5-H28 -18°; C3-B4-O6-H29 -174°; C8-C9-O10-H33 39°; C9-C11-N13-C14 -9°; C1 on N2 axial; B4 on C3 axial; O10 on C9 axial; Cl12 on C11 axial; N13 on C11 equatorial, 0.00
2: N2-C3-B4-O5 -149°; C3-B4-O5-H28 4°; C3-B4-O6-H29 -16°; C8-C9-O10-H33 162°; C9-C11-N13-C14 -44°; C1 on N2 axial; B4 on C3 axial; O10 on C9 axial; Cl12 on C11 axial; N13 on C11 equatorial, 2.55
3: N2-C3-B4-O5 -138°; C3-B4-O5-H28 -175°; C3-B4-O6-H29 176°; C8-C9-O10-H33 -170°; C9-C11-N13-C14 -38°; C1 on N2 axial; B4 on C3 axial; O10 on C9 axial; Cl12 on C11 axial; N13 on C11 equatorial; hydrogen bond O10-H···N16 1.85 Å, 3.03

## CN1[C@H](C#N)CC[C@H](B(O)O)[C@@]1(N)C=O

1: C7-C8-B9-O10 -161°; C8-B9-O10-H25 9°; C8-B9-O11-H26 176°; C8-C12-N13-H27 -175°; C8-C12-C14-O15 -25°; C1 on N2 axial; C4 on C3 equatorial; B9 on C8 axial; N13 on C12 equatorial; C14 on C12 axial; hydrogen bond O10-H···N13 1.94 Å, 0.00
2: C7-C8-B9-O10 8°; C8-B9-O10-H25 175°; C8-B9-O11-H26 8°; C8-C12-N13-H27 136°; C8-C12-C14-O15 -131°; C1 on N2 equatorial; C4 on C3 equatorial; B9 on C8 axial; N13 on C12 equatorial; C14 on C12 axial; hydrogen bond O11-H···N13 1.93 Å; hydrogen bond N13-H···O15 2.12 Å, 1.37
3: C7-C8-B9-O10 147°; C8-B9-O10-H25 9°; C8-B9-O11-H26 180°; C8-C12-N13-H27 163°; C8-C12-C14-O15 12°; C1 on N2 equatorial; C4 on C3 axial; B9 on C8 equatorial; N13 on C12 axial; C14 on C12 equatorial; hydrogen bond O10-H···O15 2.09 Å, 2.92
4: C7-C8-B9-O10 157°; C8-B9-O10-H25 2°; C8-B9-O11-H26 180°; C8-C12-N13-H27 -170°; C8-C12-C14-O15 16°; hydrogen bond O10-H···O15 2.25 Å, 6.27
5: C7-C8-B9-O10 -10°; C8-B9-O10-H25 -179°; C8-B9-O11-H26 177°; C8-C12-N13-H27 -166°; C8-C12-C14-O15 36°; C1 on N2 axial; C4 on C3 axial; B9 on C8 equatorial; N13 on C12 axial; C14 on C12 equatorial, 8.95

## CN1[C@H](C#N)CC[C@@H](B(O)O)[C@]1(N)C=O

1: C7-C8-B9-O10 -23°; C8-B9-O10-H25 -176°; C8-B9-O11-H26 -8°; C8-C12-N13-H27 -67°; C8-C12-C14-O15 24°; C1 on N2 axial; C4 on C3 axial; B9 on C8 axial; N13 on C12 equatorial; C14 on C12 axial; hydrogen bond O11-H···N13 1.93 Å, 0.00
2: C7-C8-B9-O10 90°; C8-B9-O10-H25 7°; C8-B9-O11-H26 176°; C8-C12-N13-H27 -161°; C8-C12-C14-O15 16°; C1 on N2 equatorial; C4 on C3 axial; B9 on C8 axial; N13 on C12 equatorial; C14 on C12 axial; hydrogen bond O10-H···N2 2.05 Å, 0.40
3: C7-C8-B9-O10 14°; C8-B9-O10-H25 -3°; C8-B9-O11-H26 -178°; C8-C12-N13-H27 -31°; C8-C12-C14-O15 128°; C1 on N2 equatorial; C4 on C3 equatorial; B9 on C8 equatorial; N13 on C12 axial; C14 on C12 equatorial, 0.53
4: C7-C8-B9-O10 5°; C8-B9-O10-H25 6°; C8-B9-O11-H26 -177°; C8-C12-N13-H27 -151°; C8-C12-C14-O15 137°; C1 on N2 equatorial; C4 on C3 equatorial; B9 on C8 equatorial; N13 on C12 axial; C14 on C12 equatorial, 1.10
5: C7-C8-B9-O10 180°; C8-B9-O10-H25 -180°; C8-B9-O11-H26 2°; C8-C12-N13-H27 -176°; C8-C12-C14-O15 -66°; C1 on N2 equatorial; C4 on C3 equatorial; B9 on C8 equatorial; N13 on C12 axial; C14 on C12 equatorial, 4.66